Conformers (computed, isolated molecules, atoms numbered as in the SMILES, hydrogens last, from a machine-learned potential, ±0.4 kJ/mol)

CN(C)[C@@H]1C[C@@H](Cl)C1

conformer,shape,ΔE (kJ/mol)
1,C1-N2-C4-C5 -68°,0.00
2,C1-N2-C4-C5 -71°,0.72
3,C1-N2-C4-C5 63°,8.67
4,C1-N2-C4-C5 53°,9.78

CN(C)[C@H]1C[C@H](Cl)CS[C@H]1/C=N/O

conformer,shape,ΔE (kJ/mol)
1,C1-N2-C4-C5 180°; S9-C10-C11-N12 -108°; C11-N12-O13-H28 -180°; N2 on C4 equatorial; Cl7 on C6 axial; C11 on C10 axial,0.00
2,C1-N2-C4-C5 171°; S9-C10-C11-N12 -113°; C11-N12-O13-H28 -179°; N2 on C4 equatorial; Cl7 on C6 axial; C11 on C10 axial,0.96
3,C1-N2-C4-C5 164°; S9-C10-C11-N12 94°; C11-N12-O13-H28 -179°; N2 on C4 equatorial; Cl7 on C6 axial; C11 on C10 axial,1.07
4,C1-N2-C4-C5 83°; S9-C10-C11-N12 -114°; C11-N12-O13-H28 -179°; N2 on C4 equatorial; Cl7 on C6 axial; C11 on C10 axial,2.95
5,C1-N2-C4-C5 78°; S9-C10-C11-N12 -119°; C11-N12-O13-H28 -179°; N2 on C4 axial; Cl7 on C6 equatorial; C11 on C10 equatorial,2.99

CN(C)[C@H]1C[C@H](Cl)CS[C@H]1/C=N\O

conformer,shape,ΔE (kJ/mol)
1,C1-N2-C4-C5 59°; S9-C10-C11-N12 -93°; C11-N12-O13-H28 -180°; N2 on C4 equatorial; Cl7 on C6 axial; C11 on C10 axial,0.00
2,C1-N2-C4-C5 -173°; S9-C10-C11-N12 -157°; C11-N12-O13-H28 177°; N2 on C4 axial; Cl7 on C6 equatorial; C11 on C10 equatorial,2.19
3,C1-N2-C4-C5 81°; S9-C10-C11-N12 -149°; C11-N12-O13-H28 178°; N2 on C4 axial; Cl7 on C6 equatorial; C11 on C10 equatorial,3.35
4,C1-N2-C4-C5 -28°; S9-C10-C11-N12 -148°; C11-N12-O13-H28 -28°; N2 on C4 equatorial; Cl7 on C6 axial; C11 on C10 axial; hydrogen bond O13-H···N2 1.85 Å,6.43
5,C1-N2-C4-C5 -179°; S9-C10-C11-N12 -77°; C11-N12-O13-H28 179°,9.36

CN(C)[C@H]1C[C@H](F)[C@H]2N[C@]([C@H](Cl)CO)(P(C)C)CC[C@H]2S1

conformer,shape,ΔE (kJ/mol)
1,C1-N2-C4-C5 -64°; N9-C10-C11-Cl12 -175°; C10-C11-C13-O14 79°; C11-C13-O14-H37 57°; N9-C10-P15-C16 -167°; N2 on C4 equatorial; F7 on C6 axial; N9 on C8 axial; C19 on C20 equatorial; C6 on C8 equatorial; C11 on C10 equatorial; P15 on C10 axial; S21 on C20 axial,0.00
2,C1-N2-C4-C5 -65°; N9-C10-C11-Cl12 -168°; C10-C11-C13-O14 77°; C11-C13-O14-H37 58°; N9-C10-P15-C16 -55°,12.15
3,C1-N2-C4-C5 169°; N9-C10-C11-Cl12 165°; C10-C11-C13-O14 -75°; C11-C13-O14-H37 64°; N9-C10-P15-C16 -92°; N2 on C4 equatorial; F7 on C6 axial; N9 on C8 axial; C19 on C20 equatorial; C6 on C8 equatorial; C11 on C10 equatorial; P15 on C10 axial; S21 on C20 axial; hydrogen bond O14-H···N9 1.98 Å,16.36
4,C1-N2-C4-C5 -64°; N9-C10-C11-Cl12 62°; C10-C11-C13-O14 -98°; C11-C13-O14-H37 -162°; N9-C10-P15-C16 161°; N2 on C4 equatorial; F7 on C6 axial; N9 on C8 axial; C19 on C20 equatorial; C6 on C8 equatorial; C11 on C10 equatorial; P15 on C10 axial; S21 on C20 axial,19.29
5,C1-N2-C4-C5 79°; N9-C10-C11-Cl12 -168°; C10-C11-C13-O14 77°; C11-C13-O14-H37 59°; N9-C10-P15-C16 62°,19.97

CN(C)[C@H]1C[C@H](F)[C@H]2N[C@@]([C@@H](Cl)CO)(P(C)C)CC[C@H]2S1

conformer,shape,ΔE (kJ/mol)
1,C1-N2-C4-C5 -59°; N9-C10-C11-Cl12 46°; C10-C11-C13-O14 168°; C11-C13-O14-H37 62°; N9-C10-P15-C16 56°,0.00
2,C1-N2-C4-C5 76°; N9-C10-C11-Cl12 39°; C10-C11-C13-O14 52°; C11-C13-O14-H37 -83°; N9-C10-P15-C16 54°,10.23
3,C1-N2-C4-C5 76°; N9-C10-C11-Cl12 -61°; C10-C11-C13-O14 -58°; C11-C13-O14-H37 -64°; N9-C10-P15-C16 69°; hydrogen bond N9-H···O14 2.22 Å,10.37
4,C1-N2-C4-C5 -59°; N9-C10-C11-Cl12 59°; C10-C11-C13-O14 80°; C11-C13-O14-H37 85°; N9-C10-P15-C16 68°,11.00
5,C1-N2-C4-C5 -51°; N9-C10-C11-Cl12 50°; C10-C11-C13-O14 -75°; C11-C13-O14-H37 65°; N9-C10-P15-C16 59°,11.35

CN(C)[C@H]1C[C@H](F)CC[C@@H]1NN

conformer,shape,ΔE (kJ/mol)
1,C1-N2-C4-C5 74°; C9-C10-N11-N12 -72°; C10-N11-N12-H29 -88°; N2 on C4 equatorial; F7 on C6 axial; N11 on C10 equatorial,0.00
2,C1-N2-C4-C5 77°; C9-C10-N11-N12 156°; C10-N11-N12-H29 178°; N2 on C4 equatorial; F7 on C6 axial; N11 on C10 equatorial; hydrogen bond N12-H···N2 2.14 Å,11.94
3,C1-N2-C4-C5 180°; C9-C10-N11-N12 69°; C10-N11-N12-H29 -32°; N2 on C4 axial; F7 on C6 equatorial; N11 on C10 axial,14.72
4,C1-N2-C4-C5 59°; C9-C10-N11-N12 67°; C10-N11-N12-H29 151°; N2 on C4 axial; F7 on C6 equatorial; N11 on C10 axial,14.78
5,C1-N2-C4-C5 78°; C9-C10-N11-N12 74°; C10-N11-N12-H29 87°,17.06